**Reaction energies (calculated, isolated molecules, 298.15 K, from a machine-learned potential, ±0.6 kcal/mol)**

| reaction | type | ΔH (kcal/mol) |
| --- | --- | --- |
| N#CCOC=CC1CO1 + [H][H] (hydrogen) → N#CCOCCC1CO1 | hydrogenation of the C=C bond | -27.5 |
| N#CCOC=CC1CO1 + O (water) → N#CCOC(O)CC1CO1 | addition of water to the C=C bond | -17.9 |
| NC(=O)COC=CO + BrBr (bromine) → NC(=O)COC(Br)C(O)Br | addition of bromine to the C=C bond | -28.0 |
| NC(=O)COC=CO + Br (hydrogen bromide) → NC(=O)COC(Br)CO | addition of hydrogen bromide to the C=C bond | -16.5 |
| NC=COCCCl + Cl (hydrogen chloride) → NC(Cl)COCCCl | addition of hydrogen chloride to the C=C bond | -13.6 |
| NC=COCCCl + Br (hydrogen bromide) → NCC(Br)OCCCl | addition of hydrogen bromide to the C=C bond | -15.9 |
| NCC=COCCN + Br (hydrogen bromide) → NCCOC(Br)CCN | addition of hydrogen bromide to the C=C bond | -18.4 |
| NCC=COCCN + Cl (hydrogen chloride) → NCCOC(Cl)CCN | addition of hydrogen chloride to the C=C bond | -17.1 |
| O=CC=COCCCl + O (water) → O=CCC(O)OCCCl | addition of water to the C=C bond | -11.1 |
| O=CC=COCCCl + Cl (hydrogen chloride) → O=CCC(Cl)OCCCl | addition of hydrogen chloride to the C=C bond | -9.8 |
| O=CC=COCS + Br (hydrogen bromide) → O=CC(Br)COCS | addition of hydrogen bromide to the C=C bond | -7.8 |
| O=CC=COCS + [H][H] (hydrogen) → OCC=COCS | hydrogenation of the C=O bond | -12.4 |
| O=CC=COC[SiH3] + NO (hydroxylamine) → ON=CC=COC[SiH3] + O (water) | oxime formation | -11.8 |
| O=CC=COC[SiH3] + [H][H] (hydrogen) → OCC=COC[SiH3] | hydrogenation of the C=O bond | -11.9 |
| OC=COCC(F)(F)F + Cl (hydrogen chloride) → OC(Cl)COCC(F)(F)F | addition of hydrogen chloride to the C=C bond | -14.6 |
| OC=COCC(F)(F)F + O (water) → OC(O)COCC(F)(F)F | addition of water to the C=C bond | -15.3 |